## Electron affinities of radicals (computed, isolated molecules, 298.15 K, ±2 kJ/mol)

radical	anion	electron affinity (kJ/mol)
[CH2]S(=O)(=O)COCO	[CH2-]S(=O)(=O)COCO	253.7
CS(=O)(=O)[CH]OCO	CS(=O)(=O)[CH-]OCO	204.5
CS(=O)(=O)COC[O]	CS(=O)(=O)COC[O-]	302.7
[C]#CCOc1nncs1	[C-]#CCOc1nncs1	352.4
O=COCC[CH]C(=O)O	O=COCC[CH-]C(=O)O	205.8
[O]C(=O)CCCOC=O	O=COCCCC(=O)[O-]	349.8
O=Cc1ccncc1[S]	O=Cc1ccncc1[S-]	300.3
[S]c1cc(Cl)on1	[S-]c1cc(Cl)on1	292.8